Electron affinities of radicals (computed, gas phase, 298.15 K, from a machine-learned potential, ±3 kJ/mol)

radical	anion	electron affinity (kJ/mol)
O=C([N]C(CO)C(F)(F)F)c1ccccc1	O=C([N-]C(CO)C(F)(F)F)c1ccccc1	365